**Computed reaction energies (isolated molecules, 298.15 K, ±0.8 kcal/mol)**

| reaction | heat of reaction (kcal/mol) | Gibbs energy of reaction (kcal/mol) |
| --- | --- | --- |
| Nc1ccc(F)cc1CCCl = C=Cc1cc(F)ccc1N + hydrogen chloride (Cl) | 13.4 | 2.5 |
| N#Cc1nc(CN)ccc1[N+](=O)[O-] + water (O) = N#Cc1cccc(CN)n1 + nitric acid (O[N+](=O)[O-]) | 22.2 | 20.9 |
| CCCC1CCC(OC(C)=O)C1 = CC(=O)OC1CCC(C2CC2)C1 + hydrogen ([H][H]) | 36.0 | 28.3 |
| O=[N+]([O-])c1cccc(C2CC=CCC2)n1 = C=Cc1cccc([N+](=O)[O-])n1 + 1,3-butadiene (C=CC=C) | 38.2 | 23.5 |
| C=C(C)C1CCCC(Br)C1c1cccs1 = C=C(C)C1CCC=CC1c1cccs1 + hydrogen bromide (Br) | 17.1 | 5.4 |
| NCCNS(=O)(=O)c1cccc(SCCl)c1 + hydrogen chloride (Cl) = CSc1cccc(S(=O)(=O)NCCN)c1 + chlorine (ClCl) | 27.4 | 26.3 |